# Calculated bond dissociation enthalpy by substituent (gas phase, 298.15 K, machine-learned potential, ±0.5 kcal/mol)

substituent: molecule; product; bond dissociation enthalpy (kcal/mol)
- carbamoyl: NC(=O)CC(N)CC(N)=O; [NH]C(CC(N)=O)CC(N)=O + [H]; 99.3
- dimethylamino: CN(C)CC(N)CC(N)=O; CN(C)CC([NH])CC(N)=O + [H]; 99.5
- acetamido: CC(=O)NCC(N)CC(N)=O; CC(=O)NCC([NH])CC(N)=O + [H]; 100.3
- benzyl: NC(=O)CC(N)CCc1ccccc1; [NH]C(CCc1ccccc1)CC(N)=O + [H]; 100.3
- tert-butyl: CC(C)(C)CC(N)CC(N)=O; CC(C)(C)CC([NH])CC(N)=O + [H]; 100.6
- ethyl: CCCC(N)CC(N)=O; CCCC([NH])CC(N)=O + [H]; 100.6
- cyclopropyl: NC(=O)CC(N)CC1CC1; [NH]C(CC(N)=O)CC1CC1 + [H]; 100.7
- hydroxymethyl: NC(=O)CC(N)CCO; [NH]C(CCO)CC(N)=O + [H]; 100.7
- acetoxy: CC(=O)OCC(N)CC(N)=O; CC(=O)OCC([NH])CC(N)=O + [H]; 100.8
- H: CC(N)CC(N)=O; CC([NH])CC(N)=O + [H]; 100.8
- amino: NCC(N)CC(N)=O; [NH]C(CN)CC(N)=O + [H]; 100.9
- aminomethyl: NCCC(N)CC(N)=O; [NH]C(CCN)CC(N)=O + [H]; 101.0
- ethynyl: C#CCC(N)CC(N)=O; C#CCC([NH])CC(N)=O + [H]; 101.2
- methylthio: CSCC(N)CC(N)=O; CSCC([NH])CC(N)=O + [H]; 101.2
- vinyl: C=CCC(N)CC(N)=O; C=CCC([NH])CC(N)=O + [H]; 101.2
- formyl: NC(=O)CC(N)CC=O; [NH]C(CC=O)CC(N)=O + [H]; 101.2
- methoxycarbonyl: COC(=O)CC(N)CC(N)=O; COC(=O)CC([NH])CC(N)=O + [H]; 101.3
- isopropyl: CC(C)CC(N)CC(N)=O; CC(C)CC([NH])CC(N)=O + [H]; 101.4
- mercapto: NC(=O)CC(N)CS; [NH]C(CS)CC(N)=O + [H]; 101.5
- acetyl: CC(=O)CC(N)CC(N)=O; CC(=O)CC([NH])CC(N)=O + [H]; 101.5
- cyano: N#CCC(N)CC(N)=O; N#CCC([NH])CC(N)=O + [H]; 101.5
- fluoro: NC(=O)CC(N)CF; [NH]C(CF)CC(N)=O + [H]; 101.6
- bromo: NC(=O)CC(N)CBr; [NH]C(CBr)CC(N)=O + [H]; 101.6
- methyl: CCC(N)CC(N)=O; CCC([NH])CC(N)=O + [H]; 101.7
- hydroxy: NC(=O)CC(N)CO; [NH]C(CO)CC(N)=O + [H]; 101.7
- carboxy: NC(=O)CC(N)CC(=O)O; [NH]C(CC(N)=O)CC(=O)O + [H]; 101.8
- phenyl: NC(=O)CC(N)Cc1ccccc1; [NH]C(CC(N)=O)Cc1ccccc1 + [H]; 101.9
- chloro: NC(=O)CC(N)CCl; [NH]C(CCl)CC(N)=O + [H]; 102.0
- methylsulfonyl: CS(=O)(=O)CC(N)CC(N)=O; CS(=O)(=O)CC([NH])CC(N)=O + [H]; 102.1
- nitro: NC(=O)CC(N)C[N+](=O)[O-]; [NH]C(CC(N)=O)C[N+](=O)[O-] + [H]; 102.3
- trifluoromethyl: NC(=O)CC(N)CC(F)(F)F; [NH]C(CC(N)=O)CC(F)(F)F + [H]; 102.7
- methoxy: COCC(N)CC(N)=O; COCC([NH])CC(N)=O + [H]; 102.9

- aminomethyl: NCCCCCCl; NCCC[CH]CCl + [H]; 97.0
- acetyl: CC(=O)CCCCCl; CC(=O)CC[CH]CCl + [H]; 97.0
- hydroxy: OCCCCCl; OCC[CH]CCl + [H]; 97.2
- amino: NCCCCCl; NCC[CH]CCl + [H]; 97.7
- benzyl: ClCCCCCc1ccccc1; ClC[CH]CCCc1ccccc1 + [H]; 97.8
- cyclopropyl: ClCCCCC1CC1; ClC[CH]CCC1CC1 + [H]; 97.9
- carbamoyl: NC(=O)CCCCCl; NC(=O)CC[CH]CCl + [H]; 97.9
- isopropyl: CC(C)CCCCCl; CC(C)CC[CH]CCl + [H]; 97.9
- hydroxymethyl: OCCCCCCl; OCCC[CH]CCl + [H]; 97.9
- H: CCCCCl; CC[CH]CCl + [H]; 97.9
- tert-butyl: CC(C)(C)CCCCCl; CC(C)(C)CC[CH]CCl + [H]; 98.0
- vinyl: C=CCCCCCl; C=CCC[CH]CCl + [H]; 98.0
- formyl: O=CCCCCCl; O=CCC[CH]CCl + [H]; 98.1
- ethyl: CCCCCCCl; CCCC[CH]CCl + [H]; 98.1
- methylthio: CSCCCCCl; CSCC[CH]CCl + [H]; 98.2
- dimethylamino: CN(C)CCCCCl; CN(C)CC[CH]CCl + [H]; 98.2
- methyl: CCCCCCl; CCC[CH]CCl + [H]; 98.2
- carboxy: O=C(O)CCCCCl; O=C(O)CC[CH]CCl + [H]; 98.3
- methoxy: COCCCCCl; COCC[CH]CCl + [H]; 98.3
- trifluoromethyl: FC(F)(F)CCCCCl; FC(F)(F)CC[CH]CCl + [H]; 98.4
- mercapto: SCCCCCl; SCC[CH]CCl + [H]; 98.4
- phenyl: ClCCCCc1ccccc1; ClC[CH]CCc1ccccc1 + [H]; 98.5
- acetoxy: CC(=O)OCCCCCl; CC(=O)OCC[CH]CCl + [H]; 98.6
- chloro: ClCCCCCl; ClC[CH]CCCl + [H]; 98.6
- bromo: ClCCCCBr; ClC[CH]CCBr + [H]; 98.7
- fluoro: FCCCCCl; FCC[CH]CCl + [H]; 98.7
- ethynyl: C#CCCCCCl; C#CCC[CH]CCl + [H]; 98.7
- methoxycarbonyl: COC(=O)CCCCCl; COC(=O)CC[CH]CCl + [H]; 98.9
- cyano: N#CCCCCCl; N#CCC[CH]CCl + [H]; 98.9
- methylsulfonyl: CS(=O)(=O)CCCCCl; CS(=O)(=O)CC[CH]CCl + [H]; 98.9
- nitro: O=[N+]([O-])CCCCCl; O=[N+]([O-])CC[CH]CCl + [H]; 99.0
- acetamido: CC(=O)NCCCCCl; CC(=O)NCC[CH]CCl + [H]; 99.0

- vinyl: C=CCNCC(F)(F)F; [CH2]C=C + [NH]CC(F)(F)F; 69.7
- ethynyl: C#CCNCC(F)(F)F; C#C[CH2] + [NH]CC(F)(F)F; 72.0
- phenyl: FC(F)(F)CNCc1ccccc1; [NH]CC(F)(F)F + [CH2]c1ccccc1; 72.4
- cyano: N#CCNCC(F)(F)F; [CH2]C#N + [NH]CC(F)(F)F; 74.9
- formyl: O=CCNCC(F)(F)F; [CH2]C=O + [NH]CC(F)(F)F; 76.7
- methylthio: CSCNCC(F)(F)F; [CH2]SC + [NH]CC(F)(F)F; 77.9
- acetyl: CC(=O)CNCC(F)(F)F; [CH2]C(C)=O + [NH]CC(F)(F)F; 78.7
- dimethylamino: CN(C)CNCC(F)(F)F; [CH2]N(C)C + [NH]CC(F)(F)F; 79.1
- mercapto: FC(F)(F)CNCS; [NH]CC(F)(F)F + [CH2]S; 79.1
- carboxy: O=C(O)CNCC(F)(F)F; [CH2]C(=O)O + [NH]CC(F)(F)F; 80.0
- amino: NCNCC(F)(F)F; [CH2]N + [NH]CC(F)(F)F; 80.0
- methoxycarbonyl: COC(=O)CNCC(F)(F)F; [CH2]C(=O)OC + [NH]CC(F)(F)F; 80.2
- acetamido: CC(=O)NCNCC(F)(F)F; [CH2]NC(C)=O + [NH]CC(F)(F)F; 81.4
- cyclopropyl: FC(F)(F)CNCC1CC1; [NH]CC(F)(F)F + [CH2]C1CC1; 82.1
- carbamoyl: NC(=O)CNCC(F)(F)F; [CH2]C(N)=O + [NH]CC(F)(F)F; 82.4
- H: CNCC(F)(F)F; [CH3] + [NH]CC(F)(F)F; 83.0
- methyl: CCNCC(F)(F)F; [CH2]C + [NH]CC(F)(F)F; 84.0
- ethyl: CCCNCC(F)(F)F; [CH2]CC + [NH]CC(F)(F)F; 84.3
- isopropyl: CC(C)CNCC(F)(F)F; [CH2]C(C)C + [NH]CC(F)(F)F; 84.5
- tert-butyl: CC(C)(C)CNCC(F)(F)F; [CH2]C(C)(C)C + [NH]CC(F)(F)F; 85.1
- trifluoromethyl: FC(F)(F)CNCC(F)(F)F; [CH2]C(F)(F)F + [NH]CC(F)(F)F; 85.5
- benzyl: FC(F)(F)CNCCc1ccccc1; [NH]CC(F)(F)F + [CH2]Cc1ccccc1; 85.8
- methoxy: COCNCC(F)(F)F; [CH2]OC + [NH]CC(F)(F)F; 85.8
- aminomethyl: NCCNCC(F)(F)F; [CH2]CN + [NH]CC(F)(F)F; 86.0
- hydroxy: OCNCC(F)(F)F; [CH2]O + [NH]CC(F)(F)F; 86.1
- hydroxymethyl: OCCNCC(F)(F)F; [CH2]CO + [NH]CC(F)(F)F; 86.4
- methylsulfonyl: CS(=O)(=O)CNCC(F)(F)F; [CH2]S(C)(=O)=O + [NH]CC(F)(F)F; 86.7
- chloro: FC(F)(F)CNCCl; [NH]CC(F)(F)F + [CH2]Cl; 86.8
- nitro: O=[N+]([O-])CNCC(F)(F)F; [CH2][N+](=O)[O-] + [NH]CC(F)(F)F; 87.6
- bromo: FC(F)(F)CNCBr; [NH]CC(F)(F)F + [CH2]Br; 88.2
- acetoxy: CC(=O)OCNCC(F)(F)F; [CH2]OC(C)=O + [NH]CC(F)(F)F; 89.1
- fluoro: FCNCC(F)(F)F; [CH2]F + [NH]CC(F)(F)F; 92.9